A relaxed molecule, calculated positions (Å). Atoms in the order of the SMILES, hydrogens last

C=C[C@H](Cl)S/C=C\C#N:

{"atoms": ["C", "C", "C", "Cl", "S", "C", "C", "C", "N", "H", "H", "H", "H", "H", "H"],
 "positions": [[1.09, -0.722, 2.222], [1.472, -0.085, 1.118], [0.94, 1.219, 0.616], [-0.22, 1.98, 1.738], [0.258, 1.064, -1.058], [-0.973, -0.119, -0.756], [-1.743, -0.656, -1.717], [-1.593, -0.31, -3.091], [-1.46, -0.025, -4.207], [1.536, -1.67, 2.482], [0.342, -0.311, 2.885], [2.224, -0.517, 0.469], [1.749, 1.936, 0.49], [-1.115, -0.41, 0.275], [-2.508, -1.374, -1.463]]}

Double bonds: C1=C2, C6=C7
Triple bond: C8#N9

Angles: C1–C2–C3 126°, C2–C3–Cl4 113°, C2–C3–S5 112°, Cl4–C3–S5 112°, C3–S5–C6 99°, S5–C6–C7 124°, C6–C7–C8 122°, C7–C8–N9 179°

C3 [C@H]: H13, Cl4, S5 anticlockwise seen from C2
C6=C7 Z: S5 and C8 on the same side